Electron affinities of radicals, computed (gas phase, 298.15 K, machine-learned potential, ±2 kJ/mol)

{"radical": "CC(C)C([O])(O)CC=O", "anion": "CC(C)C([O-])(O)CC=O", "electron_affinity_kj_per_mol": 285}
{"radical": "CC(C)C(O)(O)[CH]C=O", "anion": "CC(C)C(O)(O)[CH-]C=O", "electron_affinity_kj_per_mol": 258}
{"radical": "CC(C)C([O])(O)CCN", "anion": "CC(C)C([O-])(O)CCN", "electron_affinity_kj_per_mol": 238}
{"radical": "CC(C)CC([O])(O)CN", "anion": "CC(C)CC([O-])(O)CN", "electron_affinity_kj_per_mol": 262}
{"radical": "CC(C)CC(O)(O)C[NH]", "anion": "CC(C)CC(O)(O)C[NH-]", "electron_affinity_kj_per_mol": 168}